**Geometry (calculated, gas phase, Å, at the energy minimum)**

10
C4H2Br2N2
C 0.090 -0.891 -0.990
H -0.175 1.600 1.800
C 1.170 -0.110 -0.589
Br 2.821 -0.299 -1.475
N -1.093 -0.773 -0.389
C -0.088 0.887 0.994
C -1.170 0.109 0.589
Br -2.827 0.315 1.461
H 0.177 -1.608 -1.793
N 1.094 0.771 0.391

Structure: Brc1cnc(Br)cn1

39
C14H16N4O5
O -3.458 -0.564 -3.825
C -2.438 0.229 -0.355
H -4.996 -0.083 -2.147
H 1.198 -3.353 2.677
H -5.531 0.549 0.307
H 4.329 2.160 4.428
C 1.116 1.631 2.126
C -2.996 -0.048 -1.595
N -0.977 0.141 -5.550
N -3.422 0.505 0.561
C 1.069 -0.786 1.921
H 4.561 3.758 3.685
H -1.960 0.356 -5.649
O -0.834 0.548 1.301
H 0.238 -1.151 -4.473
H -0.628 -0.383 -2.451
H 4.022 0.254 3.211
N -1.274 -0.559 -3.215
H 4.974 2.290 2.772
O -0.103 0.031 -0.760
N -4.337 0.069 -1.399
H 0.204 -3.837 1.286
O 0.319 -1.852 1.546
C 2.351 -0.837 2.441
H -0.502 0.987 -5.265
H -1.364 -1.769 -4.894
C 0.474 0.473 1.765
C -1.016 0.245 0.006
C -2.581 -0.414 -2.974
C 0.936 -3.120 1.644
C 2.408 1.567 2.656
C 4.283 2.727 3.496
O 2.967 2.764 2.984
H 1.831 -3.168 1.021
H 0.627 2.585 1.999
C 3.024 0.335 2.809
C -0.815 -0.893 -4.558
H 2.850 -1.785 2.572
C -4.547 0.399 -0.103

Structure: COc1ccc(OC)c(OC(=O)c2nc[nH]c2C(=O)NCN)c1

18
C4H10O3S
H -2.946 -0.087 0.347
C -0.526 0.620 1.167
H -2.958 1.086 -0.986
H 1.722 -0.414 -1.963
H -0.277 1.318 1.962
C 0.763 0.244 0.440
H 2.382 -1.537 -0.754
S 2.107 -0.117 1.635
C 1.481 -1.231 -1.286
H -1.816 -0.282 -1.013
O 0.460 -0.850 -0.371
C -2.326 0.442 -0.381
H 1.079 -2.071 -1.844
H 0.437 1.808 -0.573
H 1.578 -1.282 2.027
O 1.232 1.337 -0.283
O -1.404 1.292 0.287
H -0.986 -0.275 1.590

Structure: COC[C@@](O)(S)OC

21
C9H9FOS
H 0.119 -2.813 -0.255
H 2.693 -1.412 0.654
H 1.062 0.309 1.299
H -3.675 -0.739 -0.866
C -2.577 -0.895 1.001
S 1.563 0.807 -0.976
H -1.185 -0.121 -1.859
C 0.817 2.347 -0.601
H 2.663 3.384 -0.265
C 1.154 -2.696 0.036
C -2.748 -0.680 -0.324
C 1.653 -1.508 0.369
H -3.247 -1.151 1.801
C 1.585 3.398 -0.339
O -1.272 -0.728 1.349
H -0.260 2.443 -0.652
C -1.453 -0.356 -0.844
C 0.870 -0.222 0.365
C -0.598 -0.402 0.209
F 1.060 4.615 -0.158
H 1.776 -3.579 0.055

Structure: C=C[C@@H](S/C=C/F)c1ccco1

21
C9H9FOS
C 1.589 0.972 0.042
C 2.886 0.691 0.585
C -1.375 1.470 0.017
H -0.639 -2.910 -2.532
H -1.001 2.476 0.180
C 2.667 0.070 1.768
C -2.268 1.248 -0.943
C 0.689 0.497 0.943
F -2.253 -3.267 -1.360
H -2.629 2.064 -1.552
H 0.269 -1.166 -1.046
O 1.334 -0.056 2.005
C -0.657 -1.664 -0.795
H -1.131 0.666 1.971
H 1.354 1.463 -0.885
H -2.661 0.259 -1.135
H 3.317 -0.321 2.527
S -1.421 -1.258 0.721
C -0.796 0.443 0.953
H 3.843 0.922 0.153
C -1.118 -2.599 -1.617

Structure: C=C[C@@H](S/C=C\F)c1ccco1